Calculated conformers (gas phase, atoms numbered as in the SMILES, hydrogens last, ±0.004 eV):

**O=C(OC/C(=N/c1cnccn1)c1conn1)[C@H]1CCCOSC1**

conformer,shape,relative energy (eV)
1,O1-C2-O3-C4 -6°; C2-O3-C4-C5 -77°; O3-C4-C5-N6 -2°; C5-N6-C7-C8 95°; C4-C5-C13-C14 -172°,0.000
2,O1-C2-O3-C4 4°; C2-O3-C4-C5 156°; O3-C4-C5-N6 131°; C5-N6-C7-C8 -127°; C4-C5-C13-C14 147°,0.002
3,O1-C2-O3-C4 0°; C2-O3-C4-C5 -172°; O3-C4-C5-N6 -130°; C5-N6-C7-C8 -123°; C4-C5-C13-C14 16°,0.010
4,O1-C2-O3-C4 6°; C2-O3-C4-C5 76°; O3-C4-C5-N6 1°; C5-N6-C7-C8 101°; C4-C5-C13-C14 180°,0.015
5,O1-C2-O3-C4 7°; C2-O3-C4-C5 70°; O3-C4-C5-N6 54°; C5-N6-C7-C8 -128°; C4-C5-C13-C14 37°,0.054

**O=C(OC/C(=N\c1cnccn1)c1conn1)[C@H]1CCCOSC1**

conformer,shape,relative energy (eV)
1,O1-C2-O3-C4 4°; C2-O3-C4-C5 153°; O3-C4-C5-N6 -39°; C5-N6-C7-C8 132°; C4-C5-C13-C14 174°,0.000
2,O1-C2-O3-C4 -2°; C2-O3-C4-C5 -68°; O3-C4-C5-N6 132°; C5-N6-C7-C8 -134°; C4-C5-C13-C14 160°,0.005
3,O1-C2-O3-C4 6°; C2-O3-C4-C5 142°; O3-C4-C5-N6 -99°; C5-N6-C7-C8 -138°; C4-C5-C13-C14 -174°,0.028
4,O1-C2-O3-C4 2°; C2-O3-C4-C5 -71°; O3-C4-C5-N6 133°; C5-N6-C7-C8 -134°; C4-C5-C13-C14 -8°,0.058
5,O1-C2-O3-C4 1°; C2-O3-C4-C5 -71°; O3-C4-C5-N6 -15°; C5-N6-C7-C8 119°; C4-C5-C13-C14 180°,0.062

**Cc1c(C(C)C)c(CC/C=N/[C@H]2CCCN2)cn1C**

conformer,shape,relative energy (eV)
1,C2-C3-C4-C5 -62°; C3-C7-C8-C9 67°; C7-C8-C9-C10 47°; C8-C9-C10-N11 -109°; C10-N11-C12-C13 138°,0.000
2,C2-C3-C4-C5 -114°; C3-C7-C8-C9 116°; C7-C8-C9-C10 -58°; C8-C9-C10-N11 -112°; C10-N11-C12-C13 124°,0.119
3,C2-C3-C4-C5 -67°; C3-C7-C8-C9 -70°; C7-C8-C9-C10 -54°; C8-C9-C10-N11 -102°; C10-N11-C12-C13 124°,0.123
4,C2-C3-C4-C5 -63°; C3-C7-C8-C9 75°; C7-C8-C9-C10 -175°; C8-C9-C10-N11 2°; C10-N11-C12-C13 123°,0.124
5,C2-C3-C4-C5 -107°; C3-C7-C8-C9 -169°; C7-C8-C9-C10 -178°; C8-C9-C10-N11 -116°; C10-N11-C12-C13 120°,0.154

**Cc1c(C(C)C)c(CC/C=N\[C@H]2CCCN2)cn1C**

conformer,shape,relative energy (eV)
1,C2-C3-C4-C5 66°; C3-C7-C8-C9 -80°; C7-C8-C9-C10 -69°; C8-C9-C10-N11 117°; C10-N11-C12-C13 159°,0.000
2,C2-C3-C4-C5 66°; C3-C7-C8-C9 76°; C7-C8-C9-C10 68°; C8-C9-C10-N11 -113°; C10-N11-C12-C13 105°,0.040
3,C2-C3-C4-C5 -108°; C3-C7-C8-C9 95°; C7-C8-C9-C10 175°; C8-C9-C10-N11 92°; C10-N11-C12-C13 152°,0.165
4,C2-C3-C4-C5 -64°; C3-C7-C8-C9 -73°; C7-C8-C9-C10 -57°; C8-C9-C10-N11 -97°; C10-N11-C12-C13 154°,0.184

**C=C[C@H]1CN(CN)CCO1**

conformer,shape,relative energy (eV)
1,C1-C2-C3-C4 -119°; C4-N5-C6-N7 -169°; N5-C6-N7-H19 -71°; C2 on C3 equatorial; C6 on N5 equatorial,0.000
2,C1-C2-C3-C4 -120°; C4-N5-C6-N7 -69°; N5-C6-N7-H19 71°; C2 on C3 equatorial; C6 on N5 equatorial,0.001
3,C1-C2-C3-C4 -118°; C4-N5-C6-N7 63°; N5-C6-N7-H19 60°; C2 on C3 equatorial; C6 on N5 equatorial,0.012
4,C1-C2-C3-C4 -120°; C4-N5-C6-N7 -170°; N5-C6-N7-H19 70°; C2 on C3 equatorial; C6 on N5 equatorial,0.015
5,C1-C2-C3-C4 -120°; C4-N5-C6-N7 -67°; N5-C6-N7-H19 171°; C2 on C3 equatorial; C6 on N5 equatorial,0.017

**NC(=O)C[C@H](O)c1ccncc1**

conformer,shape,relative energy (eV)
1,H13-N1-C2-O3 177°; N1-C2-C4-C5 -159°; C2-C4-C5-O6 -63°; C4-C5-O6-H18 56°; C4-C5-C7-C8 -75°; hydrogen bond O6-H···O3 1.95 Å,0.000
2,H13-N1-C2-O3 5°; N1-C2-C4-C5 128°; C2-C4-C5-O6 63°; C4-C5-O6-H18 -39°; C4-C5-C7-C8 106°; hydrogen bond O6-H···O3 1.90 Å,0.021
3,H13-N1-C2-O3 -1°; N1-C2-C4-C5 44°; C2-C4-C5-O6 -70°; C4-C5-O6-H18 -180°; C4-C5-C7-C8 -91°; hydrogen bond N1-H···O6 2.05 Å,0.106
4,H13-N1-C2-O3 -2°; N1-C2-C4-C5 -136°; C2-C4-C5-O6 -171°; C4-C5-O6-H18 177°; C4-C5-C7-C8 -91°,0.108